**Bond dissociation enthalpies (calculated, isolated molecules, 298.15 K, some bonds left out, from a machine-learned potential, ±0.4 kcal/mol)**

**NCC(O)CBr**

{"bond": "C-N", "radicals_formed": "amino radical ([NH2]) + [CH2]C(O)CBr", "bond_dissociation_enthalpy_kcal_per_mol": 87.9}
{"bond": "C-C", "radicals_formed": "[CH2]N + O[CH]CBr", "bond_dissociation_enthalpy_kcal_per_mol": 78.0}
{"bond": "C-O", "radicals_formed": "NC[CH]CBr + hydroxyl radical ([OH])", "bond_dissociation_enthalpy_kcal_per_mol": 95.0}
{"bond": "C-C", "radicals_formed": "NC[CH]O + [CH2]Br", "bond_dissociation_enthalpy_kcal_per_mol": 86.0}
{"bond": "C-Br", "radicals_formed": "[CH2]C(O)CN + bromine atom ([Br])", "bond_dissociation_enthalpy_kcal_per_mol": 71.9}
{"bond": "N-H", "radicals_formed": "[NH]CC(O)CBr + hydrogen atom ([H])", "bond_dissociation_enthalpy_kcal_per_mol": 100.7}
{"bond": "C-H", "radicals_formed": "N[CH]C(O)CBr + hydrogen atom ([H])", "bond_dissociation_enthalpy_kcal_per_mol": 93.5}
{"bond": "O-H", "radicals_formed": "NCC([O])CBr + hydrogen atom ([H])", "bond_dissociation_enthalpy_kcal_per_mol": 108.7}
{"bond": "C-H", "radicals_formed": "NCC(O)[CH]Br + hydrogen atom ([H])", "bond_dissociation_enthalpy_kcal_per_mol": 99.4}

**CP(C)COO**

{"bond": "C-P", "radicals_formed": "methyl radical ([CH3]) + C[P]COO", "bond_dissociation_enthalpy_kcal_per_mol": 75.5}
{"bond": "C-O", "radicals_formed": "[CH2]P(C)C + [O]O", "bond_dissociation_enthalpy_kcal_per_mol": 63.4}
{"bond": "O-O", "radicals_formed": "CP(C)C[O] + hydroxyl radical ([OH])", "bond_dissociation_enthalpy_kcal_per_mol": 36.6}
{"bond": "C-H", "radicals_formed": "[CH2]P(C)COO + hydrogen atom ([H])", "bond_dissociation_enthalpy_kcal_per_mol": 98.4}
{"bond": "O-H", "radicals_formed": "CP(C)CO[O] + hydrogen atom ([H])", "bond_dissociation_enthalpy_kcal_per_mol": 85.1}